Effects of one substituent (computed, isolated molecules, 298.15 K, from a machine-learned potential, ±0.5 kcal/mol)

Bond dissociation enthalpy

substituent,molecule,product,bond dissociation enthalpy (kcal/mol)
chloro,NC(N)C(=O)OCCl,NC(N)[C]=O + [O]CCl,95.4
methylthio,CSCOC(=O)C(N)N,CSC[O] + NC(N)[C]=O,96.8
acetyl,CC(=O)COC(=O)C(N)N,CC(=O)C[O] + NC(N)[C]=O,98.3
hydroxy,NC(N)C(=O)OCO,NC(N)[C]=O + [O]CO,98.4
hydroxymethyl,NC(N)C(=O)OCCO,NC(N)[C]=O + [O]CCO,98.5
tert-butyl,CC(C)(C)COC(=O)C(N)N,CC(C)(C)C[O] + NC(N)[C]=O,98.9
trifluoromethyl,NC(N)C(=O)OCC(F)(F)F,NC(N)[C]=O + [O]CC(F)(F)F,99.1
formyl,NC(N)C(=O)OCC=O,NC(N)[C]=O + [O]CC=O,99.1
cyclopropyl,NC(N)C(=O)OCC1CC1,NC(N)[C]=O + [O]CC1CC1,99.2
ethynyl,C#CCOC(=O)C(N)N,C#CC[O] + NC(N)[C]=O,99.2
ethyl,CCCOC(=O)C(N)N,CCC[O] + NC(N)[C]=O,99.2
aminomethyl,NCCOC(=O)C(N)N,NCC[O] + NC(N)[C]=O,99.3
methyl,CCOC(=O)C(N)N,CC[O] + NC(N)[C]=O,99.3
isopropyl,CC(C)COC(=O)C(N)N,CC(C)C[O] + NC(N)[C]=O,99.3
dimethylamino,CN(C)COC(=O)C(N)N,CN(C)C[O] + NC(N)[C]=O,99.4
methylsulfonyl,CS(=O)(=O)COC(=O)C(N)N,CS(=O)(=O)C[O] + NC(N)[C]=O,99.8
amino,NCOC(=O)C(N)N,NC[O] + NC(N)[C]=O,99.9
acetamido,CC(=O)NCOC(=O)C(N)N,CC(=O)NC[O] + NC(N)[C]=O,100.3
benzyl,NC(N)C(=O)OCCc1ccccc1,NC(N)[C]=O + [O]CCc1ccccc1,100.6
methoxycarbonyl,COC(=O)COC(=O)C(N)N,COC(=O)C[O] + NC(N)[C]=O,102.0

Deprotonation enthalpy

substituent,molecule,product,deprotonation enthalpy (kcal/mol)
difluoromethyl,CC(=O)CBC(F)F,CC(=O)[CH-]BC(F)F,327.8
trimethylsilyl,CC(=O)CB[Si](C)(C)C,CC(=O)[CH-]B[Si](C)(C)C,330.2
ethynyl,C#CBCC(C)=O,C#CB[CH-]C(C)=O,332.6
propargyl,C#CCBCC(C)=O,C#CCB[CH-]C(C)=O,335.7
2-thienyl,CC(=O)CBc1cccs1,CC(=O)[CH-]Bc1cccs1,335.7
chloromethyl,CC(=O)CBCCl,CC(=O)[CH-]BCCl,336.4
H,BCC(C)=O,B[CH-]C(C)=O,340.5

Oxidation of the C(=O)-H group with hydrogen peroxide with OO

substituent,molecule,product,reaction enthalpy (kcal/mol)
H,CC(=O)CCCC=O,CC(=O)CCCC(=O)O + O,-88.7
methyl,CC(=O)CCC(C)C=O,CC(=O)CCC(C)C(=O)O + O,-88.5
cyclopropyl,CC(=O)CCC(C=O)C1CC1,CC(=O)CCC(C(=O)O)C1CC1 + O,-88.2
4-nitrophenyl,CC(=O)CCC(C=O)c1ccc([N+](=O)[O-])cc1,CC(=O)CCC(C(=O)O)c1ccc([N+](=O)[O-])cc1 + O,-88.1
4-fluorophenyl,CC(=O)CCC(C=O)c1ccc(F)cc1,CC(=O)CCC(C(=O)O)c1ccc(F)cc1 + O,-88.1
dimethylamino,CC(=O)CCC(C=O)N(C)C,CC(=O)CCC(C(=O)O)N(C)C + O,-87.8
2-oxopropyl,CC(=O)CCC(C=O)CC(C)=O,CC(=O)CCC(CC(C)=O)C(=O)O + O,-86.6